Calculated conformers (gas phase, atoms numbered as in the SMILES, hydrogens last, ±0.4 kJ/mol)

COc1ccc(C[C@H](O)C(C)C)cc1:

conformer,shape,energy above the lowest (kJ/mol)
1,C1-O2-C3-C4 -180°; C5-C6-C7-C8 -79°; C6-C7-C8-O9 -62°; C7-C8-O9-H23 53°; C7-C8-C10-C11 -175°,0.00
2,C1-O2-C3-C4 -1°; C5-C6-C7-C8 -82°; C6-C7-C8-O9 -62°; C7-C8-O9-H23 54°; C7-C8-C10-C11 -69°,1.28
3,C1-O2-C3-C4 -180°; C5-C6-C7-C8 -86°; C6-C7-C8-O9 60°; C7-C8-O9-H23 -59°; C7-C8-C10-C11 179°,3.10
4,C1-O2-C3-C4 0°; C5-C6-C7-C8 73°; C6-C7-C8-O9 -174°; C7-C8-O9-H23 176°; C7-C8-C10-C11 61°,5.61
5,C1-O2-C3-C4 180°; C5-C6-C7-C8 -96°; C6-C7-C8-O9 -72°; C7-C8-O9-H23 164°; C7-C8-C10-C11 57°,7.07

COc1ccc(C[C@H](O)CC#N)cc1:

conformer,shape,energy above the lowest (kJ/mol)
1,C1-O2-C3-C4 0°; C5-C6-C7-C8 95°; C6-C7-C8-O9 -61°; C7-C8-O9-H23 53°; C7-C8-C10-C11 -63°,0.00
2,C1-O2-C3-C4 0°; C5-C6-C7-C8 -82°; C6-C7-C8-O9 -60°; C7-C8-O9-H23 53°; C7-C8-C10-C11 -63°,0.31
3,C1-O2-C3-C4 180°; C5-C6-C7-C8 -101°; C6-C7-C8-O9 -177°; C7-C8-O9-H23 -58°; C7-C8-C10-C11 61°,0.95
4,C1-O2-C3-C4 0°; C5-C6-C7-C8 96°; C6-C7-C8-O9 -59°; C7-C8-O9-H23 48°; C7-C8-C10-C11 55°,2.90
5,C1-O2-C3-C4 0°; C5-C6-C7-C8 -103°; C6-C7-C8-O9 179°; C7-C8-O9-H23 44°; C7-C8-C10-C11 53°,4.53

COc1ccc(CC(O)O)cc1:

conformer,shape,energy above the lowest (kJ/mol)
1,C1-O2-C3-C4 0°; C5-C6-C7-C8 -97°; C6-C7-C8-O9 -69°; C7-C8-O9-H21 174°; C7-C8-O10-H22 -50°,0.00
2,C1-O2-C3-C4 0°; C5-C6-C7-C8 -101°; C6-C7-C8-O9 -69°; C7-C8-O9-H21 175°; C7-C8-O10-H22 60°,6.02
3,C1-O2-C3-C4 -180°; C5-C6-C7-C8 100°; C6-C7-C8-O9 -169°; C7-C8-O9-H21 -59°; C7-C8-O10-H22 -175°,6.20
4,C1-O2-C3-C4 -1°; C5-C6-C7-C8 -88°; C6-C7-C8-O9 63°; C7-C8-O9-H21 -52°; C7-C8-O10-H22 53°,6.73
5,C1-O2-C3-C4 179°; C5-C6-C7-C8 -90°; C6-C7-C8-O9 172°; C7-C8-O9-H21 179°; C7-C8-O10-H22 -59°,8.04

COc1ccc(C[C@H](O)[S@](C)=O)cc1:

conformer,shape,energy above the lowest (kJ/mol)
1,C1-O2-C3-C4 0°; C5-C6-C7-C8 -103°; C6-C7-C8-O9 -174°; C7-C8-O9-H23 -83°; C7-C8-S10-C11 -167°; hydrogen bond O9-H···O12 1.98 Å,0.00
2,C1-O2-C3-C4 -180°; C5-C6-C7-C8 -99°; C6-C7-C8-O9 -173°; C7-C8-O9-H23 -84°; C7-C8-S10-C11 -166°; hydrogen bond O9-H···O12 1.97 Å,0.67
3,C1-O2-C3-C4 -179°; C5-C6-C7-C8 -100°; C6-C7-C8-O9 179°; C7-C8-O9-H23 -155°; C7-C8-S10-C11 -98°; hydrogen bond O9-H···O12 1.96 Å,2.55
4,C1-O2-C3-C4 -1°; C5-C6-C7-C8 78°; C6-C7-C8-O9 -67°; C7-C8-O9-H23 -84°; C7-C8-S10-C11 -166°; hydrogen bond O9-H···O12 1.98 Å,4.76
5,C1-O2-C3-C4 -179°; C5-C6-C7-C8 98°; C6-C7-C8-O9 62°; C7-C8-O9-H23 -93°; C7-C8-S10-C11 -155°; hydrogen bond O9-H···O12 1.90 Å,6.78

COc1ccc(C[C@H](O)[S@@](C)=O)cc1:

conformer,shape,energy above the lowest (kJ/mol)
1,C1-O2-C3-C4 0°; C5-C6-C7-C8 -118°; C6-C7-C8-O9 177°; C7-C8-O9-H23 -164°; C7-C8-S10-C11 54°; hydrogen bond O9-H···O12 2.01 Å,0.00
2,C1-O2-C3-C4 0°; C5-C6-C7-C8 -89°; C6-C7-C8-O9 54°; C7-C8-O9-H23 -43°; C7-C8-S10-C11 -164°,1.13
3,C1-O2-C3-C4 180°; C5-C6-C7-C8 -102°; C6-C7-C8-O9 -76°; C7-C8-O9-H23 -164°; C7-C8-S10-C11 54°; hydrogen bond O9-H···O12 2.06 Å,1.26
4,C1-O2-C3-C4 1°; C5-C6-C7-C8 -102°; C6-C7-C8-O9 -75°; C7-C8-O9-H23 -165°; C7-C8-S10-C11 55°; hydrogen bond O9-H···O12 2.07 Å,1.29
5,C1-O2-C3-C4 179°; C5-C6-C7-C8 95°; C6-C7-C8-O9 -61°; C7-C8-O9-H23 41°; C7-C8-S10-C11 -177°,10.16

COc1ccc(C[C@H](O)SC)cc1:

conformer,shape,energy above the lowest (kJ/mol)
1,C1-O2-C3-C4 -179°; C5-C6-C7-C8 -86°; C6-C7-C8-O9 60°; C7-C8-O9-H22 -62°; C7-C8-S10-C11 -171°,0.00
2,C1-O2-C3-C4 0°; C5-C6-C7-C8 -101°; C6-C7-C8-O9 -165°; C7-C8-O9-H22 -70°; C7-C8-S10-C11 -172°,4.36
3,C1-O2-C3-C4 0°; C5-C6-C7-C8 -99°; C6-C7-C8-O9 -170°; C7-C8-O9-H22 -174°; C7-C8-S10-C11 60°,5.02
4,C1-O2-C3-C4 180°; C5-C6-C7-C8 -102°; C6-C7-C8-O9 -171°; C7-C8-O9-H22 -174°; C7-C8-S10-C11 59°,5.26
5,C1-O2-C3-C4 0°; C5-C6-C7-C8 -99°; C6-C7-C8-O9 -68°; C7-C8-O9-H22 -180°; C7-C8-S10-C11 58°,5.65